Relaxed molecules: calculated positions (Å); atoms in the order of the SMILES, hydrogens last

O=C[C@H]1N[C@H]1S:

Bonds of each atom but hydrogen, with their lengths:
O1: C2 1.212
C2: O1 1.212, C3 1.476, H7 1.101
C3: C2 1.476, N4 1.475, C5 1.505, H8 1.082
N4: C3 1.475, C5 1.442, H9 1.019
C5: C3 1.505, N4 1.442, S6 1.779, H10 1.083
S6: C5 1.779, H11 1.340

Angles: O1–C2–C3 123°, C2–C3–N4 119°, C2–C3–C5 118°, N4–C3–C5 58°, C3–N4–C5 62°, C3–C5–N4 60°, C3–C5–S6 126°, N4–C5–S6 124°

atom x y z
O1 -1.498 1.128 0.499
C2 -0.848 1.035 -0.520
C3 0.500 0.436 -0.570
N4 1.227 0.228 0.696
C5 0.698 -0.933 0.024
S6 -0.589 -1.970 0.683
H7 -1.250 1.397 -1.479
H8 1.109 0.718 -1.419
H9 0.596 0.489 1.452
H10 1.446 -1.551 -0.457
H11 -1.390 -0.976 1.091

OCC[C@H](O)/C=C/F:

Bonds of each atom but hydrogen, with their lengths:
O1: C2 1.413, H9 0.962
C2: O1 1.413, C3 1.521, H10 1.089, H11 1.097
C3: C2 1.521, C4 1.520, H12 1.091, H13 1.092
C4: C3 1.520, O5 1.434, C6 1.494, H14 1.096
O5: C4 1.434, H15 0.960
C6: C4 1.494, C7 1.325, H16 1.083
C7: C6 1.325, F8 1.339, H17 1.080
F8: C7 1.339

Angles: O1–C2–C3 113°, C2–C3–C4 113°, C3–C4–O5 107°, C3–C4–C6 112°, O5–C4–C6 110°, C4–C6–C7 122°, C6–C7–F8 122°

atom x y z
O1 -2.316 1.185 -1.203
C2 -0.935 1.429 -1.374
C3 -0.107 1.076 -0.148
C4 0.090 -0.420 0.034
O5 -1.215 -1.010 0.100
C6 0.868 -0.744 1.267
C7 1.985 -1.455 1.215
F8 2.690 -1.744 2.316
H9 -2.397 0.290 -0.859
H10 -0.840 2.493 -1.585
H11 -0.549 0.885 -2.245
H12 -0.589 1.488 0.740
H13 0.882 1.531 -0.235
H14 0.618 -0.814 -0.842
H15 -1.112 -1.947 0.282
H16 0.493 -0.390 2.219
H17 2.436 -1.851 0.317

C=C(Br)/C=C/c1ccc([N+](=O)[O-])cc1:

Bonds of each atom but hydrogen, with their lengths:
C1: C2 1.338, H15 1.078, H16 1.082
C2: C1 1.338, Br3 1.894, C4 1.450
Br3: C2 1.894
C4: C2 1.450, C5 1.342, H17 1.084
C5: C4 1.342, C6 1.462, H18 1.084
C6: C5 1.462, C7 1.402, C14 1.400
C7: C6 1.402, C8 1.383, H19 1.080
C8: C7 1.383, C9 1.388, H20 1.079
C9: C8 1.388, N10 1.467, C13 1.385
N10: C9 1.467, O11 1.222, O12 1.222
O11: N10 1.222
O12: N10 1.222
C13: C9 1.385, C14 1.387, H21 1.079
C14: C6 1.400, C13 1.387, H22 1.082

Angles: C1–C2–Br3 119°, C1–C2–C4 123°, Br3–C2–C4 118°, C2–C4–C5 126°, C4–C5–C6 126°, C5–C6–C7 123°, C5–C6–C14 118°, C7–C6–C14 118°, C6–C7–C8 121°, C7–C8–C9 119°, C8–C9–N10 119°, C8–C9–C13 122°, N10–C9–C13 119°, C9–N10–O11 118°, C9–N10–O12 118°, O11–N10–O12 125°, C9–C13–C14 118°, C6–C14–C13 121°

atom x y z
C1 4.582 -1.029 0.351
C2 3.448 -1.263 -0.320
Br3 3.488 -2.479 -1.772
C4 2.185 -0.630 0.007
C5 1.016 -0.820 -0.625
C6 -0.251 -0.172 -0.291
C7 -0.391 0.753 0.753
C8 -1.613 1.339 1.028
C9 -2.709 0.993 0.250
N10 -4.008 1.608 0.542
O11 -4.059 2.411 1.462
O12 -4.959 1.279 -0.152
C13 -2.615 0.085 -0.791
C14 -1.381 -0.491 -1.053
H15 5.512 -1.509 0.091
H16 4.569 -0.336 1.182
H17 2.250 0.051 0.848
H18 0.989 -1.508 -1.462
H19 0.461 1.023 1.360
H20 -1.732 2.052 1.829
H21 -3.491 -0.157 -1.372
H22 -1.288 -1.204 -1.861